Bond lengths and angles, calculated (isolated molecules, atoms numbered as in the SMILES, hydrogens last)

**CP(C)[C@H]1C(=O)OC[C@@H]1[Si](C)(C)C**

| bond | length (Å) |
| --- | --- |
| C1-P2 | 1.838 |
| P2-C3 | 1.832 |
| P2-C4 | 1.867 |
| C4-C5 | 1.508 |
| C5=O6 | 1.199 |
| C5-O7 | 1.354 |
| O7-C8 | 1.434 |
| C8-C9 | 1.540 |
| C9-Si10 | 1.888 |
| Si10-C11 | 1.866 |
| Si10-C12 | 1.868 |
| Si10-C13 | 1.867 |
| C9-C4 | 1.537 |

| angle | value (degrees) |
| --- | --- |
| C1-P2-C3 | 99.3 |
| C1-P2-C4 | 101.2 |
| C3-P2-C4 | 100.8 |
| P2-C4-C5 | 112.9 |
| P2-C4-C9 | 112.6 |
| C5-C4-C9 | 104.0 |
| C4-C5-O6 | 128.1 |
| C4-C5-O7 | 110.2 |
| O6-C5-O7 | 121.7 |
| C5-O7-C8 | 111.3 |
| O7-C8-C9 | 106.7 |
| C8-C9-Si10 | 112.9 |
| C8-C9-C4 | 102.3 |
| Si10-C9-C4 | 112.4 |

**CP(C)[C@H]1COC(=O)[C@@H]1C(=O)O**

| bond | length (Å) |
| --- | --- |
| C1-P2 | 1.830 |
| P2-C3 | 1.839 |
| P2-C4 | 1.854 |
| C4-C5 | 1.532 |
| C5-O6 | 1.445 |
| O6-C7 | 1.331 |
| C7=O8 | 1.205 |
| C7-C9 | 1.519 |
| C9-C10 | 1.525 |
| C10=O11 | 1.200 |
| C10-O12 | 1.331 |
| C9-C4 | 1.525 |

| angle | value (degrees) |
| --- | --- |
| C1-P2-C3 | 98.8 |
| C1-P2-C4 | 101.9 |
| C3-P2-C4 | 98.0 |
| P2-C4-C5 | 109.9 |
| P2-C4-C9 | 114.9 |
| C5-C4-C9 | 101.7 |
| C4-C5-O6 | 106.9 |
| C5-O6-C7 | 110.5 |
| O6-C7-O8 | 123.2 |
| O6-C7-C9 | 110.5 |
| O8-C7-C9 | 126.3 |
| C7-C9-C10 | 112.8 |
| C7-C9-C4 | 104.3 |
| C10-C9-C4 | 115.6 |

**CP(C)[C@H]1COC(=O)[C@H]1C(N)=O**

| bond | length (Å) |
| --- | --- |
| C1-P2 | 1.834 |
| P2-C3 | 1.840 |
| P2-C4 | 1.868 |
| C4-C5 | 1.531 |
| C5-O6 | 1.442 |
| O6-C7 | 1.344 |
| C7=O8 | 1.201 |
| C7-C9 | 1.518 |
| C9-C10 | 1.519 |
| C10-N11 | 1.347 |
| C10=O12 | 1.218 |
| C9-C4 | 1.535 |

| angle | value (degrees) |
| --- | --- |
| C1-P2-C3 | 97.6 |
| C1-P2-C4 | 101.7 |
| C3-P2-C4 | 97.7 |
| P2-C4-C5 | 109.5 |
| P2-C4-C9 | 114.1 |
| C5-C4-C9 | 98.6 |
| C4-C5-O6 | 105.6 |
| C5-O6-C7 | 109.9 |
| O6-C7-O8 | 122.4 |
| O6-C7-C9 | 108.7 |
| O8-C7-C9 | 128.9 |
| C7-C9-C10 | 119.2 |
| C7-C9-C4 | 102.0 |
| C10-C9-C4 | 116.6 |

**CP(C)[C@H]1COC(=O)[C@@H]1C(N)=O**

| bond | length (Å) |
| --- | --- |
| C1-P2 | 1.831 |
| P2-C3 | 1.838 |
| P2-C4 | 1.851 |
| C4-C5 | 1.532 |
| C5-O6 | 1.440 |
| O6-C7 | 1.339 |
| C7=O8 | 1.201 |
| C7-C9 | 1.524 |
| C9-C10 | 1.530 |
| C10-N11 | 1.353 |
| C10=O12 | 1.215 |
| C9-C4 | 1.523 |

| angle | value (degrees) |
| --- | --- |
| C1-P2-C3 | 99.2 |
| C1-P2-C4 | 101.2 |
| C3-P2-C4 | 98.3 |
| P2-C4-C5 | 110.4 |
| P2-C4-C9 | 114.1 |
| C5-C4-C9 | 102.6 |
| C4-C5-O6 | 107.0 |
| C5-O6-C7 | 111.0 |
| O6-C7-O8 | 122.7 |
| O6-C7-C9 | 110.2 |
| O8-C7-C9 | 127.2 |
| C7-C9-C10 | 112.7 |
| C7-C9-C4 | 104.6 |
| C10-C9-C4 | 114.1 |

**CP(C)[C@H]1COC(=O)[C@H]1C1CCC1**

| bond | length (Å) |
| --- | --- |
| C1-P2 | 1.837 |
| P2-C3 | 1.838 |
| P2-C4 | 1.848 |
| C4-C5 | 1.528 |
| C5-O6 | 1.436 |
| O6-C7 | 1.357 |
| C7=O8 | 1.197 |
| C7-C9 | 1.521 |
| C9-C10 | 1.528 |
| C10-C11 | 1.548 |
| C11-C12 | 1.544 |
| C12-C13 | 1.545 |
| C9-C4 | 1.536 |
| C13-C10 | 1.545 |

| angle | value (degrees) |
| --- | --- |
| C1-P2-C3 | 99.1 |
| C1-P2-C4 | 98.4 |
| C3-P2-C4 | 98.1 |
| P2-C4-C5 | 113.1 |
| P2-C4-C9 | 116.6 |
| C5-C4-C9 | 101.7 |
| C4-C5-O6 | 105.6 |
| C5-O6-C7 | 110.4 |
| O6-C7-O8 | 121.9 |
| O6-C7-C9 | 109.9 |
| O8-C7-C9 | 128.2 |
| C7-C9-C10 | 109.9 |
| C7-C9-C4 | 102.0 |
| C10-C9-C4 | 115.4 |

**CP(C)[C@H]1COC(=O)[C@@H]1C1CCC1**

| bond | length (Å) |
| --- | --- |
| C1-P2 | 1.837 |
| P2-C3 | 1.839 |
| P2-C4 | 1.848 |
| C4-C5 | 1.528 |
| C5-O6 | 1.434 |
| O6-C7 | 1.355 |
| C7=O8 | 1.197 |
| C7-C9 | 1.525 |
| C9-C10 | 1.518 |
| C10-C11 | 1.547 |
| C11-C12 | 1.546 |
| C12-C13 | 1.545 |
| C9-C4 | 1.532 |
| C13-C10 | 1.546 |

| angle | value (degrees) |
| --- | --- |
| C1-P2-C3 | 98.2 |
| C1-P2-C4 | 101.3 |
| C3-P2-C4 | 98.1 |
| P2-C4-C5 | 110.8 |
| P2-C4-C9 | 115.8 |
| C5-C4-C9 | 101.9 |
| C4-C5-O6 | 106.1 |
| C5-O6-C7 | 110.4 |
| O6-C7-O8 | 121.6 |
| O6-C7-C9 | 109.9 |
| O8-C7-C9 | 128.5 |
| C7-C9-C10 | 113.8 |
| C7-C9-C4 | 102.7 |
| C10-C9-C4 | 114.6 |